Electron affinities of radicals (computed, gas phase, 298.15 K, machine-learned potential, ±0.5 kcal/mol)

radical: anion, electron affinity (kcal/mol)
COC1CCCC(C[NH])O1: COC1CCCC(C[NH-])O1, 20.4
[CH2]C(=O)NC1CCCC(OC)O1: [CH2-]C(=O)NC1CCCC(OC)O1, 38.4
COC1CCCC(C[O])O1: COC1CCCC(C[O-])O1, 46.1
[CH2]C(=O)OC1CCCC(OC)O1: [CH2-]C(=O)OC1CCCC(OC)O1, 46.3
COC1CCCC([O])O1: COC1CCCC([O-])O1, 57.4
COC1CCCC([N]C(C)=O)O1: COC1CCCC([N-]C(C)=O)O1, 71.3